## Calculated diels-Alder reaction with 1,3-butadiene with C=CC=C by substituent (isolated molecules, 298.15 K, ±0.03 eV)

substituent: molecule; product; reaction enthalpy (eV)
acetoxy: C=CC(O)OC(C)=O; CC(=O)OC(O)C1CC=CCC1; -1.828
2-thienyl: C=CC(O)c1cccs1; OC(c1cccs1)C1CC=CCC1; -1.814
nitro: C=CC(O)[N+](=O)[O-]; O=[N+]([O-])C(O)C1CC=CCC1; -1.810
chloro: C=CC(O)Cl; OC(Cl)C1CC=CCC1; -1.805
phenoxy: C=CC(O)Oc1ccccc1; OC(Oc1ccccc1)C1CC=CCC1; -1.805
phenyl: C=CC(O)c1ccccc1; OC(c1ccccc1)C1CC=CCC1; -1.799
4-methylphenyl: C=CC(O)c1ccc(C)cc1; Cc1ccc(C(O)C2CC=CCC2)cc1; -1.796
hydroxy: C=CC(O)O; OC(O)C1CC=CCC1; -1.792
2-furyl: C=CC(O)c1ccco1; OC(c1ccco1)C1CC=CCC1; -1.789
4-chlorophenyl: C=CC(O)c1ccc(Cl)cc1; OC(c1ccc(Cl)cc1)C1CC=CCC1; -1.789
bromo: C=CC(O)Br; OC(Br)C1CC=CCC1; -1.785
carboxy: C=CC(O)C(=O)O; O=C(O)C(O)C1CC=CCC1; -1.783
vinyl: C=CC(O)C=C; C=CC(O)C1CC=CCC1; -1.780
acetyl: C=CC(O)C(C)=O; CC(=O)C(O)C1CC=CCC1; -1.779
4-pyridyl: C=CC(O)c1ccncc1; OC(c1ccncc1)C1CC=CCC1; -1.778
4-(trifluoromethyl)phenyl: C=CC(O)c1ccc(C(F)(F)F)cc1; OC(c1ccc(C(F)(F)F)cc1)C1CC=CCC1; -1.777
acetamido: C=CC(O)NC(C)=O; CC(=O)NC(O)C1CC=CCC1; -1.776
formyl: C=CC(O)C=O; O=CC(O)C1CC=CCC1; -1.776
4-cyanophenyl: C=CC(O)c1ccc(C#N)cc1; N#Cc1ccc(C(O)C2CC=CCC2)cc1; -1.776
4-nitrophenyl: C=CC(O)c1ccc([N+](=O)[O-])cc1; O=[N+]([O-])c1ccc(C(O)C2CC=CCC2)cc1; -1.775
carboxymethyl: C=CC(O)CC(=O)O; O=C(O)CC(O)C1CC=CCC1; -1.764
mercapto: C=CC(O)S; OC(S)C1CC=CCC1; -1.758
propargyl: C#CCC(O)C=C; C#CCC(O)C1CC=CCC1; -1.757
trifluoromethyl: C=CC(O)C(F)(F)F; OC(C1CC=CCC1)C(F)(F)F; -1.748
chloromethyl: C=CC(O)CCl; OC(CCl)C1CC=CCC1; -1.748
amino: C=CC(N)O; NC(O)C1CC=CCC1; -1.746
carbamoyl: C=CC(O)C(N)=O; NC(=O)C(O)C1CC=CCC1; -1.743
methylthio: C=CC(O)SC; CSC(O)C1CC=CCC1; -1.738
difluoromethyl: C=CC(O)C(F)F; OC(C(F)F)C1CC=CCC1; -1.737
benzyl: C=CC(O)Cc1ccccc1; OC(Cc1ccccc1)C1CC=CCC1; -1.735
2-oxopropyl: C=CC(O)CC(C)=O; CC(=O)CC(O)C1CC=CCC1; -1.730
aminomethyl: C=CC(O)CN; NCC(O)C1CC=CCC1; -1.728
cyclobutyl: C=CC(O)C1CCC1; OC(C1CC=CCC1)C1CCC1; -1.708
methyl: C=CC(C)O; CC(O)C1CC=CCC1; -1.706
hydroxymethyl: C=CC(O)CO; OCC(O)C1CC=CCC1; -1.700
ethyl: C=CC(O)CC; CCC(O)C1CC=CCC1; -1.686
dimethylphosphino: C=CC(O)P(C)C; CP(C)C(O)C1CC=CCC1; -1.674
isopropyl: C=CC(O)C(C)C; CC(C)C(O)C1CC=CCC1; -1.668
silyl: C=CC(O)[SiH3]; OC([SiH3])C1CC=CCC1; -1.645
tert-butyl: C=CC(O)C(C)(C)C; CC(C)(C)C(O)C1CC=CCC1; -1.573